**Electron affinities of radicals, computed (gas phase, 298.15 K, ±0.6 kcal/mol)**

radical	anion	electron affinity (kcal/mol)
[CH2]C(=O)Oc1ccc2ccc(Br)nc2c1	[CH2-]C(=O)Oc1ccc2ccc(Br)nc2c1	58.1
[CH2]C(=O)Oc1ccc2ccc(C(=O)O)cc2n1	[CH2-]C(=O)Oc1ccc2ccc(C(=O)O)cc2n1	59.5
[CH2]C(=O)Oc1ccc2ccc(C(=O)O)nc2c1	[CH2-]C(=O)Oc1ccc2ccc(C(=O)O)nc2c1	62.1
CC(=O)Oc1ccc2ccc(C([O])=O)nc2c1	CC(=O)Oc1ccc2ccc(C(=O)[O-])nc2c1	85.2
CC(=O)Oc1ccc2ccc(C([O])=O)cc2n1	CC(=O)Oc1ccc2ccc(C(=O)[O-])cc2n1	88.8